Effects of one substituent, computed (gas phase, 298.15 K, from a machine-learned potential, ±0.02 eV)

Addition of hydrogen cyanide to the carbonyl group with C#N

| substituent | molecule | product | reaction enthalpy (eV) |
| --- | --- | --- | --- |
| difluoromethyl | CN(C)CC(=O)C(F)F | CN(C)CC(O)(C#N)C(F)F | -0.744 |
| H | CN(C)CC=O | CN(C)CC(O)C#N | -0.681 |
| aminomethyl | CN(C)CC(=O)CN | CN(C)CC(O)(C#N)CN | -0.643 |
| chloromethyl | CN(C)CC(=O)CCl | CN(C)CC(O)(C#N)CCl | -0.624 |
| allyl | C=CCC(=O)CN(C)C | C=CCC(O)(C#N)CN(C)C | -0.618 |
| propargyl | C#CCC(=O)CN(C)C | C#CCC(O)(C#N)CN(C)C | -0.609 |
| benzyl | CN(C)CC(=O)Cc1ccccc1 | CN(C)CC(O)(C#N)Cc1ccccc1 | -0.574 |
| 2-hydroxyethyl | CN(C)CC(=O)CCO | CN(C)CC(O)(C#N)CCO | -0.561 |
| cyanomethyl | CN(C)CC(=O)CC#N | CN(C)CC(O)(C#N)CC#N | -0.560 |
| carboxymethyl | CN(C)CC(=O)CC(=O)O | CN(C)CC(O)(C#N)CC(=O)O | -0.519 |
| 4-(trifluoromethyl)phenyl | CN(C)CC(=O)c1ccc(C(F)(F)F)cc1 | CN(C)CC(O)(C#N)c1ccc(C(F)(F)F)cc1 | -0.510 |
| vinyl | C=CC(=O)CN(C)C | C=CC(O)(C#N)CN(C)C | -0.510 |

Bond dissociation enthalpy

| substituent | molecule | product | bond dissociation enthalpy (eV) |
| --- | --- | --- | --- |
| isopropyl | CC(C)CC(CC=O)c1ccc(F)cc1 | CC(C)CC(C[C]=O)c1ccc(F)cc1 + [H] | 3.832 |
| aminomethyl | NCCC(CC=O)c1ccc(F)cc1 | NCCC(C[C]=O)c1ccc(F)cc1 + [H] | 3.832 |
| H | CC(CC=O)c1ccc(F)cc1 | CC(C[C]=O)c1ccc(F)cc1 + [H] | 3.866 |
| 2-oxopropyl | CC(=O)CCC(CC=O)c1ccc(F)cc1 | CC(=O)CCC(C[C]=O)c1ccc(F)cc1 + [H] | 3.867 |
| vinyl | C=CCC(CC=O)c1ccc(F)cc1 | C=CCC(C[C]=O)c1ccc(F)cc1 + [H] | 3.868 |
| trifluoromethoxy | O=CCC(COC(F)(F)F)c1ccc(F)cc1 | O=[C]CC(COC(F)(F)F)c1ccc(F)cc1 + [H] | 3.890 |

| substituent | molecule | product | bond dissociation enthalpy (eV) |
| --- | --- | --- | --- |
| ethynyl | C#CCC(C)F | C#C[CH]C(C)F + [H] | 3.938 |
| amino | CC(F)CN | CC(F)[CH]N + [H] | 3.978 |
| acetamido | CC(=O)NCC(C)F | CC(=O)N[CH]C(C)F + [H] | 4.075 |
| carboxy | CC(F)CC(=O)O | CC(F)[CH]C(=O)O + [H] | 4.161 |
| cyclopropyl | CC(F)CC1CC1 | CC(F)[CH]C1CC1 + [H] | 4.238 |
| chloro | CC(F)CCl | CC(F)[CH]Cl + [H] | 4.268 |
| nitro | CC(F)C[N+](=O)[O-] | CC(F)[CH][N+](=O)[O-] + [H] | 4.283 |
| 2-hydroxyethyl | CC(F)CCCO | CC(F)[CH]CCO + [H] | 4.290 |
| tert-butyl | CC(F)CC(C)(C)C | CC(F)[CH]C(C)(C)C + [H] | 4.318 |
| isopropyl | CC(C)CC(C)F | CC(C)[CH]C(C)F + [H] | 4.346 |
| benzyl | CC(F)CCc1ccccc1 | CC(F)[CH]Cc1ccccc1 + [H] | 4.365 |
| hydroxymethyl | CC(F)CCO | CC(F)[CH]CO + [H] | 4.375 |
| propargyl | C#CCCC(C)F | C#CC[CH]C(C)F + [H] | 4.401 |
| methylsulfonyl | CC(F)CS(C)(=O)=O | CC(F)[CH]S(C)(=O)=O + [H] | 4.466 |
| H | CC(C)F | [CH2]C(C)F + [H] | 4.475 |